Computed positions (Å), relaxed molecules. Atoms in the order of the SMILES, hydrogens last

atom x y z
C1 0.879 -2.330 1.978
C2 -0.631 -2.170 1.879
C3 -1.032 -0.817 1.323
N4 -0.558 -0.680 -0.051
C5 -0.748 0.435 -0.625
C6 -0.258 0.607 -2.032
S7 1.416 1.321 -2.199
C8 2.284 0.169 -1.139
O9 1.432 2.633 -1.504
O10 -1.361 1.453 0.017
C11 -1.603 2.687 -0.663
H12 1.336 -2.211 0.997
H13 1.153 -3.311 2.363
H14 1.304 -1.577 2.643
H15 -1.084 -2.293 2.865
H16 -1.045 -2.950 1.236
H17 -0.619 -0.016 1.945
H18 -2.118 -0.697 1.346
H19 -0.202 -0.376 -2.496
H20 -0.892 1.254 -2.636
H21 1.898 0.248 -0.127
H22 2.154 -0.843 -1.517
H23 3.331 0.463 -1.180
H24 -0.677 3.104 -1.052
H25 -2.020 3.349 0.088
H26 -2.336 2.548 -1.459

Bonds of each atom but hydrogen, with their lengths:
C1: C2 1.522, H12 1.089, H13 1.089, H14 1.091
C2: C1 1.522, C3 1.517, H15 1.092, H16 1.092
C3: C2 1.517, N4 1.460, H17 1.095, H18 1.093
N4: C3 1.460, C5 1.268
C5: N4 1.268, C6 1.500, O10 1.351
C6: C5 1.500, S7 1.828, H19 1.088, H20 1.089
S7: C6 1.828, C8 1.790, O9 1.485
C8: S7 1.790, H21 1.086, H22 1.088, H23 1.088
O9: S7 1.485
O10: C5 1.351, C11 1.430
C11: O10 1.430, H24 1.088, H25 1.084, H26 1.091

Double bonds: N4=C5, S7=O9

SMILES: CCC/N=C(/C[S@](C)=O)OC

---

atom x y z
C1 2.064 -0.125 0.155
N2 0.776 -0.010 0.807
C3 0.566 0.857 1.821
O4 -0.471 0.935 2.454
C5 -0.280 -0.958 0.491
C6 -1.461 -0.306 -0.204
C7 -1.129 0.176 -1.586
O8 -0.112 -0.056 -2.190
O9 -2.130 0.905 -2.114
H10 1.954 -0.020 -0.921
H11 2.718 0.661 0.527
H12 2.523 -1.090 0.375
H13 1.433 1.505 2.020
H14 0.150 -1.731 -0.142
H15 -0.629 -1.410 1.418
H16 -1.836 0.528 0.388
H17 -2.286 -1.016 -0.296
H18 -1.848 1.154 -3.003

Bonds of each atom but hydrogen, with their lengths:
C1: N2 1.448, H10 1.087, H11 1.088, H12 1.091
N2: C1 1.448, C3 1.351, C5 1.454
C3: N2 1.351, O4 1.217, H13 1.101
O4: C3 1.217
C5: N2 1.454, C6 1.518, H14 1.088, H15 1.089
C6: C5 1.518, C7 1.501, H16 1.089, H17 1.092
C7: C6 1.501, O8 1.205, O9 1.346
O8: C7 1.205
O9: C7 1.346, H18 0.965

Double bonds: C3=O4, C7=O8

SMILES: CN(C=O)CCC(=O)O